**Tautomers, calculated (gas phase, 298.15 K, from a machine-learned potential, ±0.02 eV)**

tautomer A: tautomer B, ΔH (A to B) (eV), ΔG (A to B) (eV)
O=CC1CN(C(F)(F)F)CCO1: OC=C1CN(C(F)(F)F)CCO1, 0.234, 0.249
O=CC1CN(C=O)CCO1: O=CN1CCOC(=CO)C1, 0.243, 0.265